Calculated electron affinities of radicals (gas phase, 298.15 K, ±0.02 eV)

radical: anion | electron affinity (eV)
[NH]CC1CCC(N)CC1: [NH-]CC1CCC(N)CC1 | 0.823
[NH]C1CCC(CN)CC1: [NH-]C1CCC(CN)CC1 | 0.916